Distorted molecules: computed positions (Å), displacements from the relaxed shape (Å), forces (eV/Å, ±0.009) and work on the way back, half of force times distance (eV); atoms in the order of the SMILES, hydrogens last

N#CC/C=C\OP(=O)(O)O:

{"atoms": ["N", "C", "C", "C", "C", "O", "P", "O", "O", "O", "H", "H", "H", "H", "H", "H"],
 "positions": [[0.58, -1.19, -2.13], [0.94, -0.12, -1.85], [1.29, 1.22, -1.33], [0.16, 1.83, -0.53], [-0.4, 1.16, 0.48], [0.09, -0.07, 0.81], [-0.93, -1.22, 1.21], [-2.05, -0.79, 2.11], [0.01, -2.27, 1.85], [-1.41, -1.83, -0.14], [1.47, 1.87, -2.23], [2.23, 1.15, -0.83], [-0.14, 2.79, -0.76], [-1.2, 1.57, 1.11], [0.06, -2.25, 2.8], [-0.73, -1.84, -0.78]],
 "displacements": [[0.0, -0.01, 0.0], [0.02, -0.01, -0.04], [0.01, -0.01, 0.03], [-0.02, 0.0, -0.01], [-0.02, -0.01, -0.02], [-0.01, 0.0, -0.04], [0.01, 0.0, -0.04], [-0.03, -0.01, -0.01], [-0.03, 0.02, -0.01], [-0.01, 0.01, -0.04], [0.0, 0.02, 0.0], [0.02, 0.0, -0.04], [0.04, -0.03, -0.01], [0.0, 0.02, 0.01], [0.0, 0.01, -0.02], [0.0, 0.01, 0.03]],
 "forces": [[0.49, 1.17, 0.17], [-0.44, -0.74, 0.2], [-0.49, 0.44, -2.2], [0.56, -2.17, 1.05], [-0.28, 1.41, -0.34], [0.32, -0.32, 0.16], [-3.39, 0.71, 2.17], [2.1, -0.54, -1.78], [0.72, -0.59, -0.61], [-0.95, 0.14, 1.72], [-0.09, -0.64, 0.83], [0.5, -0.03, 0.6], [-0.59, 1.6, -0.34], [0.32, -0.4, -0.29], [-0.14, 0.14, 0.39], [1.36, -0.16, -1.74]],
 "work": [[0.01], [0.0], [0.04], [0.01], [0.0], [0.0], [0.06], [0.02], [0.01], [0.03], [0.01], [0.01], [0.03], [0.01], [0.0], [0.03]]}

Sum of the work: 0.27 eV. Energy above the relaxed shape: 0.29 eV

C#C[C@@H](C=O)/C=C\C(N)=O:

{"atoms": ["C", "C", "C", "C", "O", "C", "C", "C", "N", "O", "H", "H", "H", "H", "H", "H", "H"],
 "positions": [[-0.2, -1.33, -3.54], [-0.11, -1.07, -2.24], [-0.32, -0.52, -1.08], [-1.55, -1.22, -0.17], [-1.47, -1.84, 0.73], [0.69, -0.63, 0.02], [1.11, 0.24, 0.85], [0.04, 1.31, 1.29], [0.49, 2.07, 2.47], [-1.08, 1.48, 0.94], [0.15, -1.97, -4.48], [-0.98, 0.6, -0.95], [-2.31, -1.45, -0.93], [1.69, -1.18, -0.48], [2.03, 0.42, 1.36], [1.43, 1.71, 3.11], [-0.09, 2.84, 2.86]],
 "displacements": [[-0.16, 0.09, -0.12], [0.09, -0.11, 0.08], [0.09, -0.07, -0.12], [-0.05, 0.07, 0.12], [-0.07, -0.07, -0.08], [-0.17, -0.21, 0.18], [0.02, -0.13, -0.04], [-0.09, -0.07, -0.12], [-0.09, 0.02, -0.04], [-0.13, -0.14, 0.03], [0.05, -0.16, -0.08], [-0.14, 0.05, 0.07], [0.1, -0.03, -0.03], [0.07, -0.05, -0.03], [-0.01, 0.14, -0.04], [0.03, -0.05, 0.11], [-0.02, 0.17, -0.1]],
 "forces": [[1.8, -0.75, 4.3], [-0.01, -3.34, -12.2], [-4.59, 5.13, 9.68], [-0.69, 2.8, -11.9], [1.16, -4.76, 10.01], [5.85, -2.36, -6.34], [-2.78, 4.74, 3.23], [3.56, 0.36, 4.36], [2.93, -1.71, 0.78], [-1.8, 0.06, -1.65], [-1.14, 1.83, 2.51], [2.39, -2.65, -1.03], [-1.32, 0.8, -0.14], [-2.7, 0.35, 1.66], [0.59, -0.8, 0.04], [-3.94, 1.61, -2.76], [0.7, -1.31, -0.56]],
 "work": [[0.44], [0.3], [0.97], [0.6], [0.27], [0.82], [0.4], [0.43], [0.16], [-0.09], [0.28], [0.27], [0.08], [0.13], [0.06], [0.25], [0.09]]}

Sum of the work: 5.46 eV. Energy above the relaxed shape: 5.70 eV